Reaction energies (computed, isolated molecules, 298.15 K, ±0.7 kcal/mol):

reaction: type | reaction enthalpy (kcal/mol) | ΔG (kcal/mol)
C[Si](C)(C)CC(=O)CCC(=O)O + methylamine (CN) -> CN=C(CCC(=O)O)C[Si](C)(C)C + water (O): imine formation with methylamine | 1.3 | 3.4
C[Si](C)(C)CC(=O)CCO + hydrogen cyanide (C#N) -> C[Si](C)(C)CC(O)(C#N)CCO: addition of hydrogen cyanide to the carbonyl group | -8.4 | 3.1